## Electron affinities of radicals, computed (isolated molecules, 298.15 K, ±0.017 eV)

radical	anion	electron affinity (eV)
O=C[C](F)Cl	O=C[C-](F)Cl	2.061